# Geometry (computed, gas phase, Å, at the energy minimum)

32
C14H16OS
H -0.576 1.440 -0.919
O 2.052 0.411 0.511
C 1.072 0.311 -0.202
C -0.854 -0.882 1.580
H -1.295 3.478 2.201
H -1.739 -1.463 1.843
C -0.175 -0.412 2.857
S -1.253 0.903 3.486
H -0.899 -2.040 -3.734
C -0.063 -0.916 -2.110
H 0.545 3.193 0.284
H -2.945 1.384 1.869
H -0.114 -1.196 3.609
C 1.175 -2.506 -3.430
C 1.074 -0.658 -1.342
H -0.992 -0.407 -1.900
C -0.170 1.140 0.050
H 3.130 -1.127 -1.021
H -0.200 -1.524 0.987
C -0.013 -1.841 -3.148
H 0.824 -0.026 2.659
H 0.756 2.171 1.703
C 2.262 -1.336 -1.629
C 0.087 2.401 0.874
C -1.857 1.395 1.830
C -1.300 2.750 1.393
H -2.082 0.088 0.104
H 1.214 -3.221 -4.240
H 3.237 -2.766 -2.890
H -1.917 3.146 0.580
C -1.299 0.363 0.811
C 2.313 -2.251 -2.669
SMILES: O=C(c1ccccc1)[C@@H]1CC[C@@H]2SCC[C@@H]21